Computed proton affinities (isolated molecules, 298.15 K, from a machine-learned potential, ±0.02 eV)

**NN1CCC(O)CC1**

ion formed: atom, proton affinity (eV)
N[NH+]1CCC(O)CC1: N, 9.859
[NH3+]N1CCC(O)CC1: N, 9.551

**NN1CCC(S)CC1**

N[NH+]1CCC(S)CC1: N, 9.762
[NH3+]N1CCC(S)CC1: N, 9.386
NN1CCC([SH2+])CC1: S, 8.419

**OC1CCN(Br)CC1**

OC1CC[NH+](Br)CC1: N, 9.458

**OC1CCN(F)CC1**

OC1CC[NH+](F)CC1: N, 9.210
[OH2+]C1CCN(F)CC1: O, 8.070

**OC1CCNCC1**

OC1CC[NH2+]CC1: N, 9.900

**OCC1CCN(F)CC1**

OCC1CC[NH+](F)CC1: N, 9.359

**OCN1CCC(O)CC1**

OC[NH+]1CCC(O)CC1: N, 9.945

**OCN1CCCCC1**

OC[NH+]1CCCCC1: N, 9.911

**ON1CCC(Br)CC1**

O[NH+]1CCC(Br)CC1: N, 9.360
[OH2+]N1CCC(Br)CC1: O, 7.989

**ON1CCC(F)CC1**

O[NH+]1CCC(F)CC1: N, 9.377
[OH2+]N1CCC(F)CC1: O, 8.017

**ON1CCC(S)CC1**

O[NH+]1CCC(S)CC1: N, 9.394
ON1CCC([SH2+])CC1: S, 8.300
[OH2+]N1CCC(S)CC1: O, 8.015

**ON1CCCCC1**

O[NH+]1CCCCC1: N, 9.506
[OH2+]N1CCCCC1: O, 8.129